# Reaction enthalpies from bond strengths (computed, isolated molecules, 298.15 K, bond dissociation enthalpies in kcal/mol, ±0.6 kcal/mol)

CC#CCC(OC)(OC)[Si](C)(C)C + methane (C) -> CC#CC + COC(C)(OC)[Si](C)(C)C: ΔH 1.8 kcal/mol
  broken: C-C in CC#CCC(OC)(OC)[Si](C)(C)C 122.8, C-H in methane (C) 104.7
  formed: C-C in CC#CC 125.1, C-H in COC(C)(OC)[Si](C)(C)C 100.6

CC#CCC(OC)OC + water (O) -> COC(O)OC + CC#CC: ΔH 1.5 kcal/mol
  broken: C-C in CC#CCC(OC)OC 77.1, O-H in water (O) 118.6
  formed: C-O in COC(O)OC 103.4, C-H in CC#CC 90.8

CCC(Cc1ccccc1)(OC)OC + ammonia (N) -> methylamine (CN) + COC(C)(Cc1ccccc1)OC: ΔH 10.6 kcal/mol
  broken: C-C in CCC(Cc1ccccc1)(OC)OC 90.8, N-H in ammonia (N) 107.2
  formed: C-N in methylamine (CN) 84.2, C-H in COC(C)(Cc1ccccc1)OC 103.2

CCCC(Br)(OC)OC + hydrogen bromide (Br) -> CCCBr + COC(Br)OC: ΔH 8.4 kcal/mol
  broken: C-C in CCCC(Br)(OC)OC 87.1, Br-H in hydrogen bromide (Br) 87.2
  formed: C-Br in CCCBr 71.4, C-H in COC(Br)OC 94.5

CCCC(OC)(OC)c1ccc(OC)cc1 + hydrogen ([H][H]) -> anisole (COc1ccccc1) + CCCC(OC)OC: ΔH -3.8 kcal/mol
  broken: C-C in CCCC(OC)(OC)c1ccc(OC)cc1 102.0, H-H in hydrogen ([H][H]) 104.1
  formed: C-H in anisole (COc1ccccc1) 113.7, C-H in CCCC(OC)OC 96.2